Electron affinities of radicals, computed (isolated molecules, 298.15 K, ±0.5 kcal/mol)

radical: anion; electron affinity (kcal/mol)
CS(=O)(=O)CNC(=O)OCC[NH]: CS(=O)(=O)CNC(=O)OCC[NH-]; 41.5
CS(=O)(=O)[CH]NC(=O)OCC1CC1: CS(=O)(=O)[CH-]NC(=O)OCC1CC1; 46.1
CS(=O)(=O)[CH]OC(=O)NCCN: CS(=O)(=O)[CH-]OC(=O)NCCN; 46.4
CS(=O)(=O)[CH]NC(=O)OCc1ccccc1: CS(=O)(=O)[CH-]NC(=O)OCc1ccccc1; 47.2
CS(=O)(=O)COC(=O)N[CH]C#N: CS(=O)(=O)COC(=O)N[CH-]C#N; 47.3
CS(=O)(=O)[CH]OC(=O)NCC1CC1: CS(=O)(=O)[CH-]OC(=O)NCC1CC1; 47.8
CS(=O)(=O)[CH]NC(=O)OCS: CS(=O)(=O)[CH-]NC(=O)OCS; 49.2
CS(=O)(=O)[CH]NC(=O)OCCN: CS(=O)(=O)[CH-]NC(=O)OCCN; 49.2
CS(=O)(=O)[CH]NC(=O)OCO: CS(=O)(=O)[CH-]NC(=O)OCO; 50.5
CS(=O)(=O)COC(=O)N[CH]C(=O)O: CS(=O)(=O)COC(=O)N[CH-]C(=O)O; 51.3
CS(=O)(=O)[CH]NC(=O)OCCO: CS(=O)(=O)[CH-]NC(=O)OCCO; 51.4
CS(=O)(=O)[CH]NC(=O)OCCl: CS(=O)(=O)[CH-]NC(=O)OCCl; 51.7
CS(=O)(=O)[CH]OC(=O)NCC#N: CS(=O)(=O)[CH-]OC(=O)NCC#N; 54.8
[CH2]S(=O)(=O)COC(=O)NCC1CC1: [CH2-]S(=O)(=O)COC(=O)NCC1CC1; 55.5
CS(=O)(=O)[CH]OC(=O)NCCO: CS(=O)(=O)[CH-]OC(=O)NCCO; 56.0
CS(=O)(=O)[CH]OC(=O)NCC(=O)O: CS(=O)(=O)[CH-]OC(=O)NCC(=O)O; 56.4
[CH2]S(=O)(=O)CNC(=O)OCc1ccccc1: [CH2-]S(=O)(=O)CNC(=O)OCc1ccccc1; 57.7
[CH2]S(=O)(=O)CNC(=O)OCC1CC1: [CH2-]S(=O)(=O)CNC(=O)OCC1CC1; 58.4
[CH2]S(=O)(=O)CNC(=O)OCS: [CH2-]S(=O)(=O)CNC(=O)OCS; 60.4
[CH2]S(=O)(=O)CNC(=O)OCO: [CH2-]S(=O)(=O)CNC(=O)OCO; 61.4
[CH2]S(=O)(=O)COC(=O)NCCN: [CH2-]S(=O)(=O)COC(=O)NCCN; 61.6
[CH2]S(=O)(=O)CNC(=O)OCCl: [CH2-]S(=O)(=O)CNC(=O)OCCl; 61.8
[CH2]S(=O)(=O)CNC(=O)OCCN: [CH2-]S(=O)(=O)CNC(=O)OCCN; 62.3
[CH2]S(=O)(=O)COC(=O)NCC(=O)O: [CH2-]S(=O)(=O)COC(=O)NCC(=O)O; 63.9
[CH2]S(=O)(=O)COC(=O)NCC#N: [CH2-]S(=O)(=O)COC(=O)NCC#N; 64.7
[CH2]S(=O)(=O)COC(=O)NCCO: [CH2-]S(=O)(=O)COC(=O)NCCO; 66.2
CS(=O)(=O)CNC(=O)OC[S]: CS(=O)(=O)CNC(=O)OC[S-]; 66.5
CS(=O)(=O)CNC(=O)OCC[O]: CS(=O)(=O)CNC(=O)OCC[O-]; 66.8
[CH2]S(=O)(=O)CNC(=O)OCCO: [CH2-]S(=O)(=O)CNC(=O)OCCO; 67.3
CS(=O)(=O)COC(=O)[N]CC1CC1: CS(=O)(=O)COC(=O)[N-]CC1CC1; 79.1
CS(=O)(=O)COC(=O)[N]CCN: CS(=O)(=O)COC(=O)[N-]CCN; 80.6
CS(=O)(=O)C[N]C(=O)OCC1CC1: CS(=O)(=O)C[N-]C(=O)OCC1CC1; 82.1
CS(=O)(=O)COC(=O)[N]CCO: CS(=O)(=O)COC(=O)[N-]CCO; 83.5
CS(=O)(=O)C[N]C(=O)OCc1ccccc1: CS(=O)(=O)C[N-]C(=O)OCc1ccccc1; 83.7
CS(=O)(=O)C[N]C(=O)OCCN: CS(=O)(=O)C[N-]C(=O)OCCN; 84.3
CS(=O)(=O)C[N]C(=O)OCS: CS(=O)(=O)C[N-]C(=O)OCS; 88.4
CS(=O)(=O)C[N]C(=O)OCCO: CS(=O)(=O)C[N-]C(=O)OCCO; 89.2
CS(=O)(=O)C[N]C(=O)OCO: CS(=O)(=O)C[N-]C(=O)OCO; 89.3
CS(=O)(=O)C[N]C(=O)OCCl: CS(=O)(=O)C[N-]C(=O)OCCl; 91.2
CS(=O)(=O)COC(=O)[N]CC#N: CS(=O)(=O)COC(=O)[N-]CC#N; 93.4
CS(=O)(=O)COC(=O)[N]CC(=O)O: CS(=O)(=O)COC(=O)[N-]CC(=O)O; 96.7
CS(=O)(=O)COC(=O)NCC([O])=O: CS(=O)(=O)COC(=O)NCC(=O)[O-]; 100.2